**Conformers, computed (isolated molecules, atoms numbered as in the SMILES, hydrogens last, ±0.004 eV)**

C=C[C@H]1C=CCC[C@@H]1COC

| conformer | shape | energy above the lowest (eV) |
| --- | --- | --- |
| 1 | C1-C2-C3-C4 119°; C7-C8-C9-O10 -61°; C8-C9-O10-C11 -179° | 0.000 |
| 2 | C1-C2-C3-C4 116°; C7-C8-C9-O10 63°; C8-C9-O10-C11 179° | 0.009 |
| 3 | C1-C2-C3-C4 -21°; C7-C8-C9-O10 -65°; C8-C9-O10-C11 178° | 0.047 |
| 4 | C1-C2-C3-C4 116°; C7-C8-C9-O10 55°; C8-C9-O10-C11 -179° | 0.050 |
| 5 | C1-C2-C3-C4 117°; C7-C8-C9-O10 59°; C8-C9-O10-C11 77° | 0.056 |

C=C[C@H]1C=CCC[C@@H]1O

| conformer | shape | energy above the lowest (eV) |
| --- | --- | --- |
| 1 | C1-C2-C3-C4 130°; C7-C8-O9-H21 -171° | 0.000 |
| 2 | C1-C2-C3-C4 -12°; C7-C8-O9-H21 -71° | 0.052 |
| 3 | C1-C2-C3-C4 120°; C7-C8-O9-H21 -72° | 0.076 |
| 4 | C1-C2-C3-C4 -12°; C7-C8-O9-H21 62° | 0.079 |
| 5 | C1-C2-C3-C4 -13°; C7-C8-O9-H21 -177° | 0.086 |

C=C[C@H]1C=CCC[C@H]1c1ccc(OC)cc1

| conformer | shape | energy above the lowest (eV) |
| --- | --- | --- |
| 1 | C1-C2-C3-C4 -15°; C7-C8-C9-C10 -155°; C11-C12-O13-C14 179° | 0.000 |
| 2 | C1-C2-C3-C4 117°; C7-C8-C9-C10 30°; C11-C12-O13-C14 0° | 0.034 |
| 3 | C1-C2-C3-C4 120°; C7-C8-C9-C10 -98°; C11-C12-O13-C14 0° | 0.074 |
| 4 | C1-C2-C3-C4 121°; C7-C8-C9-C10 -99°; C11-C12-O13-C14 179° | 0.075 |

C=C[C@H]1C=CCC[C@@H]1c1ccc(OC)cc1

| conformer | shape | energy above the lowest (eV) |
| --- | --- | --- |
| 1 | C1-C2-C3-C4 122°; C7-C8-C9-C10 -59°; C11-C12-O13-C14 180° | 0.000 |
| 2 | C1-C2-C3-C4 -14°; C7-C8-C9-C10 120°; C11-C12-O13-C14 -1° | 0.007 |
| 3 | C1-C2-C3-C4 -14°; C7-C8-C9-C10 -60°; C11-C12-O13-C14 -1° | 0.013 |
| 4 | C1-C2-C3-C4 -15°; C7-C8-C9-C10 -97°; C11-C12-O13-C14 1° | 0.030 |
| 5 | C1-C2-C3-C4 116°; C7-C8-C9-C10 -92°; C11-C12-O13-C14 -179° | 0.057 |

C=C[C@H]1C=CCC[C@H]1c1ccc([N+](=O)[O-])cc1

| conformer | shape | energy above the lowest (eV) |
| --- | --- | --- |
| 1 | C1-C2-C3-C4 -16°; C7-C8-C9-C10 -153°; C11-C12-N13-O14 180° | 0.000 |
| 2 | C1-C2-C3-C4 -18°; C7-C8-C9-C10 -145°; C11-C12-N13-O14 -178° | 0.003 |
| 3 | C1-C2-C3-C4 119°; C7-C8-C9-C10 25°; C11-C12-N13-O14 -179° | 0.023 |
| 4 | C1-C2-C3-C4 122°; C7-C8-C9-C10 81°; C11-C12-N13-O14 -179° | 0.071 |

C=C[C@H]1C=CCC[C@@H]1c1ccc([N+](=O)[O-])cc1

| conformer | shape | energy above the lowest (eV) |
| --- | --- | --- |
| 1 | C1-C2-C3-C4 123°; C7-C8-C9-C10 -59°; C11-C12-N13-O14 180° | 0.000 |
| 2 | C1-C2-C3-C4 -15°; C7-C8-C9-C10 -59°; C11-C12-N13-O14 0° | 0.019 |
| 3 | C1-C2-C3-C4 -15°; C7-C8-C9-C10 -100°; C11-C12-N13-O14 -178° | 0.032 |
| 4 | C1-C2-C3-C4 115°; C7-C8-C9-C10 -95°; C11-C12-N13-O14 -179° | 0.053 |